Conformers (calculated, isolated molecules, atoms numbered as in the SMILES, hydrogens last, ±0.004 eV)

**O=C(O)/N=C/C=C\C1CCC1**

| conformer | shape | relative energy (eV) |
| --- | --- | --- |
| 1 | O1-C2-O3-H12 -180°; O1-C2-N4-C5 -5°; N4-C5-C6-C7 180°; C6-C7-C8-C9 130° | 0.000 |
| 2 | O1-C2-O3-H12 1°; O1-C2-N4-C5 -24°; N4-C5-C6-C7 180°; C6-C7-C8-C9 -129° | 0.007 |
| 3 | O1-C2-O3-H12 -179°; O1-C2-N4-C5 -8°; N4-C5-C6-C7 179°; C6-C7-C8-C9 133° | 0.043 |
| 4 | O1-C2-O3-H12 1°; O1-C2-N4-C5 -33°; N4-C5-C6-C7 179°; C6-C7-C8-C9 132° | 0.050 |

**O=C(O)/N=C\C=C/C1CCC1**

| conformer | shape | relative energy (eV) |
| --- | --- | --- |
| 1 | O1-C2-O3-H12 1°; O1-C2-N4-C5 81°; N4-C5-C6-C7 178°; C6-C7-C8-C9 -130° | 0.000 |
| 2 | O1-C2-O3-H12 -1°; O1-C2-N4-C5 -80°; N4-C5-C6-C7 -178°; C6-C7-C8-C9 -130° | 0.042 |

**CCC/N=C/CCc1ccccc1**

| conformer | shape | relative energy (eV) |
| --- | --- | --- |
| 1 | C1-C2-C3-N4 63°; C2-C3-N4-C5 -121°; N4-C5-C6-C7 -127°; C5-C6-C7-C8 59°; C6-C7-C8-C9 -116° | 0.000 |
| 2 | C1-C2-C3-N4 65°; C2-C3-N4-C5 -119°; N4-C5-C6-C7 -124°; C5-C6-C7-C8 59°; C6-C7-C8-C9 57° | 0.002 |
| 3 | C1-C2-C3-N4 -64°; C2-C3-N4-C5 119°; N4-C5-C6-C7 108°; C5-C6-C7-C8 61°; C6-C7-C8-C9 -101° | 0.021 |
| 4 | C1-C2-C3-N4 -63°; C2-C3-N4-C5 -125°; N4-C5-C6-C7 -3°; C5-C6-C7-C8 179°; C6-C7-C8-C9 93° | 0.039 |
| 5 | C1-C2-C3-N4 177°; C2-C3-N4-C5 121°; N4-C5-C6-C7 -110°; C5-C6-C7-C8 -178°; C6-C7-C8-C9 92° | 0.057 |

**CCC/N=C\CCc1ccccc1**

| conformer | shape | relative energy (eV) |
| --- | --- | --- |
| 1 | C1-C2-C3-N4 -65°; C2-C3-N4-C5 170°; N4-C5-C6-C7 -107°; C5-C6-C7-C8 68°; C6-C7-C8-C9 -92° | 0.000 |
| 2 | C1-C2-C3-N4 68°; C2-C3-N4-C5 -115°; N4-C5-C6-C7 -99°; C5-C6-C7-C8 69°; C6-C7-C8-C9 -93° | 0.020 |
| 3 | C1-C2-C3-N4 -175°; C2-C3-N4-C5 -95°; N4-C5-C6-C7 -103°; C5-C6-C7-C8 70°; C6-C7-C8-C9 -91° | 0.031 |
| 4 | C1-C2-C3-N4 68°; C2-C3-N4-C5 -109°; N4-C5-C6-C7 130°; C5-C6-C7-C8 -179°; C6-C7-C8-C9 -85° | 0.055 |

**C[S@](=O)C(=O)C[Si](C)(C)C**

| conformer | shape | relative energy (eV) |
| --- | --- | --- |
| 1 | C1-S2-C4-O5 -65°; S2-C4-C6-Si7 90°; C4-C6-Si7-C8 70° | 0.000 |
| 2 | C1-S2-C4-O5 -48°; S2-C4-C6-Si7 -104°; C4-C6-Si7-C8 -76° | 0.040 |
| 3 | C1-S2-C4-O5 -61°; S2-C4-C6-Si7 83°; C4-C6-Si7-C8 23° | 0.049 |

**C=C[C@]1([C@H](O)c2nonc2S(=O)(=O)NC)C[C@H](O)N1C(F)F**

| conformer | shape | relative energy (eV) |
| --- | --- | --- |
| 1 | C1-C2-C3-C4 114°; C2-C3-C4-O5 60°; C3-C4-O5-H27 -79°; C3-C4-C6-N7 -92°; N9-C10-S11-O12 -43°; hydrogen bond O5-H···O13 1.81 Å | 0.000 |
| 2 | C1-C2-C3-C4 -130°; C2-C3-C4-O5 -58°; C3-C4-O5-H27 158°; C3-C4-C6-N7 14°; N9-C10-S11-O12 166°; hydrogen bond O5-H···O12 2.01 Å | 0.018 |
| 3 | C1-C2-C3-C4 -142°; C2-C3-C4-O5 -174°; C3-C4-O5-H27 163°; C3-C4-C6-N7 -14°; N9-C10-S11-O12 -41°; hydrogen bond O5-H···O13 1.83 Å | 0.076 |
| 4 | C1-C2-C3-C4 113°; C2-C3-C4-O5 -45°; C3-C4-O5-H27 -58°; C3-C4-C6-N7 -92°; N9-C10-S11-O12 42°; hydrogen bond O5-H···O13 1.90 Å | 0.198 |
| 5 | C1-C2-C3-C4 98°; C2-C3-C4-O5 178°; C3-C4-O5-H27 -66°; C3-C4-C6-N7 92°; N9-C10-S11-O12 -81° | 0.205 |